**Computed heats of reaction (gas phase, 298.15 K, ±4 kJ/mol)**

reaction,reaction enthalpy (kJ/mol)
CC(C)C1CCC(c2ccc(N)cc2)C1=O + ClCl (chlorine) ⇌ CC(C)C1CCC(c2ccc(N)cc2Cl)C1=O + Cl (hydrogen chloride),-126.4
CC(C)C1CCC(c2ccc(N)cc2)C1=O + O (water) ⇌ CC(C)C1CCC(c2ccc(N)cc2)C1(O)O,-16.9
CC(C)C1CCC(c2ccc(N)cc2)C1=O + ClCl (chlorine) ⇌ CC(C)(Cl)C1CCC(c2ccc(N)cc2)C1=O + Cl (hydrogen chloride),-138.1
CC(C)C1CCC(c2ccc(N)cc2)C1=O + NO (hydroxylamine) ⇌ CC(C)C1CCC(c2ccc(N)cc2)C1=NO + O (water),-39.0
CC(C)C1CCC(c2ccc(N)cc2)C1=O + [H][H] (hydrogen) ⇌ CC(C)C1CCC(c2ccc(N)cc2)C1O,-54.6
CC(C)C1CCC(c2ccc(N)cc2)C1=O + O[N+](=O)[O-] (nitric acid) ⇌ CC(C)C1CCC(c2ccc(N)c([N+](=O)[O-])c2)C1=O + O (water),-138.8
CC(C)C1CCC(c2ccc(N)cc2)C1=O + C#N (hydrogen cyanide) ⇌ CC(C)C1CCC(c2ccc(N)cc2)C1(O)C#N,-50.5
CC(C)C1CCC(c2ccc(N)cc2)C1=O + O[N+](=O)[O-] (nitric acid) ⇌ CC(C)C1CCC(c2ccc(N)cc2[N+](=O)[O-])C1=O + O (water),-123.0